**Tautomeric equilibria (computed, gas phase, 298.15 K, ±0.03 eV)**

| tautomer A | tautomer B | ΔH (A to B) (eV) | ΔG (A to B) (eV) |
| --- | --- | --- | --- |
| Clc1ccc2nc(Cc3ccccc3)[nH]c2c1 | Clc1ccc2c(c1)NC(=Cc1ccccc1)N2 | 0.718 | 0.707 |
| Clc1ccc2nc(Cc3ccccc3)[nH]c2c1 | Clc1ccc2[nH]c(Cc3ccccc3)nc2c1 | 0.003 | 0.004 |
| Clc1nc2ccc(Br)cc2[nH]1 | Clc1nc2cc(Br)ccc2[nH]1 | 0.004 | 0.004 |
| Clc1nc2ccc(C3CC3)cc2[nH]1 | Clc1nc2cc(C3CC3)ccc2[nH]1 | 0.001 | 0.000 |
| Clc1nc2ccc(Cc3ccccc3)cc2[nH]1 | Clc1nc2cc(Cc3ccccc3)ccc2[nH]1 | 0.000 | 0.001 |
| FC(F)(F)c1ccc2nc(C(F)(F)F)[nH]c2c1 | FC(F)(F)c1ccc2[nH]c(C(F)(F)F)nc2c1 | 0.005 | 0.006 |
| FC(F)(F)c1ccc2nc(S)[nH]c2c1 | FC(F)(F)c1ccc2[nH]c(S)nc2c1 | 0.001 | 0.001 |
| FC(F)(F)c1ccc2nc(S)[nH]c2c1 | FC(F)(F)c1ccc2[nH]c(=S)[nH]c2c1 | -0.329 | -0.302 |